House of single atoms of C and N, C8N8, calculated:

Start (Å):
N -2.58 0.02 0.08
C -1.52 0.12 0.02
N -0.10 -0.02 -0.00
C 1.04 -0.11 -0.02
N 2.33 -0.07 0.06
C 2.70 0.91 0.05
N 2.62 2.22 -0.06
C 2.62 3.47 0.03
N 1.86 4.35 -0.03
C 0.94 5.22 -0.01
N 0.08 6.14 -0.00
C -0.77 5.51 -0.02
N -1.65 4.59 -0.09
C -2.53 3.71 -0.04
N -2.69 2.55 0.01
C -2.59 1.23 -0.03

Relaxed: C8N8
Energy released: 429 kcal/mol, ±2%

Relaxed positions (Å):
N -2.96 0.38 0.42
C -1.64 0.57 0.05
N -0.53 -0.07 0.02
C 0.55 0.57 -0.40
N 1.58 0.99 -0.70
C 2.95 1.43 -0.58
N 2.99 2.68 -0.81
C 3.12 3.91 -1.00
N 2.68 4.60 0.21
C 1.55 4.77 0.55
N 0.36 5.03 0.87
C -0.39 4.00 1.27
N -1.11 3.13 1.55
C -3.60 3.69 -0.91
N -3.17 2.66 -0.51
C -2.62 1.52 -0.11

Heated to 2200 K, 1.5 ps at each temperature: C4N4 and 2 C2N2

Tree of single atoms of Cl and Na, Na7Cl5:

Start (Å):
Cl 0.04 0.01 0.06
Cl -0.02 2.91 0.03
Na 0.04 5.62 0.10
Cl -0.05 8.41 -0.07
Na 0.01 11.07 -0.04
Cl 0.04 13.87 -0.10
Na -5.99 5.97 0.00
Na -2.99 4.95 0.03
Na 2.96 4.99 -0.12
Cl 5.93 5.79 0.06
Na -3.95 10.89 0.03
Na 4.00 10.85 0.06

Relaxed: Na7Cl5
Energy released: 262 kcal/mol, ±2%

Heated to 2200 K, 1.5 ps at each temperature: Na6Cl5 and Na